## Computed vibrations (isolated molecules, harmonic)

### CC[C@@H]1CC[C@@H](C=O)C1=O, C8H12O2

Vibrational wavenumbers, cm⁻¹: 34, 88, 95, 152, 162, 214, 239, 290, 321, 369, 475, 543, 558, 655, 708, 761, 778, 857, 899, 927, 945, 975, 993, 1014, 1048, 1092, 1136, 1172, 1178, 1183, 1210, 1249, 1282, 1293, 1313, 1331, 1350, 1365, 1392, 1412, 1420, 1497, 1501, 1509, 1513, 1515, 1768, 1797, 2971, 2992, 3031, 3031, 3036, 3038, 3068, 3086, 3112, 3115, 3120, 3127
Zero-point energy: 117.7 kcal/mol
Entropy at 298.15 K (vibrations below 60 cm^-1 counted as 60): 416.4 J/(mol K)
Rotational constants (GHz): 2.685, 0.814, 0.681

### CC[C@@H]1CC[C@H](C=O)C1=O, C8H12O2

Vibrational wavenumbers, cm⁻¹: 37, 90, 104, 134, 175, 231, 239, 294, 325, 379, 512, 531, 594, 620, 722, 773, 795, 825, 894, 914, 960, 975, 1006, 1011, 1061, 1092, 1109, 1150, 1182, 1195, 1197, 1247, 1285, 1299, 1318, 1336, 1346, 1360, 1391, 1410, 1420, 1489, 1496, 1506, 1510, 1515, 1765, 1798, 2968, 2992, 3034, 3038, 3044, 3061, 3073, 3086, 3112, 3118, 3122, 3130
Zero-point energy: 117.8 kcal/mol
Entropy at 298.15 K (vibrations below 60 cm^-1 counted as 60): 414.2 J/(mol K)
Rotational constants (GHz): 2.150, 0.923, 0.800